Acidities (computed, isolated molecules, 298.15 K, from a machine-learned potential, ±2 kJ/mol)

CSC1CC(C(=O)O)OC1=O

ion formed,atom,deprotonation enthalpy (kJ/mol)
CSC1CC(C(=O)[O-])OC1=O,O,1372
CS[C-]1CC(C(=O)O)OC1=O,C,1434
CSC1C[C-](C(=O)O)OC1=O,C,1495

CSC1CC(C(C)(C)C)C(=O)O1

ion formed,atom,deprotonation enthalpy (kJ/mol)
CSC1C[C-](C(C)(C)C)C(=O)O1,C,1517

CSC1CC(C(C)(C)C)OC1=O

ion formed,atom,deprotonation enthalpy (kJ/mol)
CS[C-]1CC(C(C)(C)C)OC1=O,C,1492

CSC1CC(C(C)=O)C(=O)O1

ion formed,atom,deprotonation enthalpy (kJ/mol)
CSC1C[C-](C(C)=O)C(=O)O1,C,1405
[CH2-]C(=O)C1CC(SC)OC1=O,C,1482